Reaction enthalpies from bond strengths (computed, isolated molecules, 298.15 K, bond dissociation enthalpies in kcal/mol, ±0.5 kcal/mol):

NCC=CC=NC(=O)O + [H][H] (hydrogen) -> CC=CC=NC(=O)O + N (ammonia)
Broken: C-N in NCC=CC=NC(=O)O 67.0, H-H in [H][H] (hydrogen) 104.1
Formed: C-H in CC=CC=NC(=O)O 83.8, N-H in N (ammonia) 107.2
ΔH = 171.1 - 191.0 = -19.9 kcal/mol